Calculated reaction enthalpies from bond strengths (isolated molecules, 298.15 K, bond dissociation enthalpies in kcal/mol, machine-learned potential, ±0.5 kcal/mol):

O=C(O)CC1COOO1 + chlorine, ClCl -> O=C(O)C(Cl)C1COOO1 + hydrogen chloride, Cl; broken C-H in O=C(O)CC1COOO1 96.5, Cl-Cl in chlorine, ClCl 57.8; formed C-Cl in O=C(O)C(Cl)C1COOO1 74.7, H-Cl in hydrogen chloride, Cl 103.0; ΔH 154.3 - 177.7 = -23.4 kcal/mol